Starfish cut from graphene, hydrogen on its rim, C44H22, heated, 1.5 ps at each temperature, computed

temperature (K)	bonds left from before heating	pieces	outcome
1000	100%	1	holds its shape
1800	100%	1	holds its shape
2500	100%	1	holds its shape
3200	100%	1	holds its shape
4000	100%	1	holds its shape

Wagon cut from graphene, hydrogen on its rim, C56H24, heated, 1.5 ps at each temperature

| temperature (K) | bonds left from before heating | pieces | outcome |
| --- | --- | --- | --- |
| 1000 | 100% | 1 | holds its shape |
| 1800 | 100% | 1 | holds its shape |
| 2500 | 100% | 1 | holds its shape |
| 3200 | 100% | 1 | holds its shape |
| 4000 | 100% | 1 | holds its shape |